Dissociation curves, calculated (gas phase, molecules kept rigid in the shapes that they have in contact, zero with the same shapes far apart, machine-learned potential, ±0.1 kcal/mol)

**[SiH3]CS and Cl, S···H**

distance (Å)	interaction energy (kcal/mol)
1.95	-2.0
2.15	-4.3
2.35	-4.9
2.55	-4.6
2.75	-4.0
3.05	-3.0
3.35	-2.2
3.85	-1.2
4.35	-0.7
5.35	-0.3
6.35	-0.1
8.35	0.0

**C[S@@](=O)N1CC1 and CSC, S···S**

distance (Å)	interaction energy (kcal/mol)
4.09	-3.5
4.29	-5.5
4.49	-6.0
4.69	-5.7
4.89	-5.1
5.19	-4.0
5.49	-3.1
5.99	-1.9
6.49	-1.2
7.49	-0.5
8.49	-0.3
10.49	-0.1

**C1CO1 and S=C=S, O···S**

distance (Å)	interaction energy (kcal/mol)
3.14	-0.8
3.34	-1.9
3.54	-2.1
3.74	-2.0
3.94	-1.7
4.24	-1.3
4.54	-0.9
5.04	-0.5
5.54	-0.2
6.54	-0.1
7.54	0.0
9.54	0.0

**O[C@@H](S)Br and CBr, H···Br**

distance (Å)	interaction energy (kcal/mol)
2.07	-2.4
2.27	-5.3
2.47	-5.9
2.67	-5.5
2.87	-4.8
3.17	-3.7
3.47	-2.7
3.97	-1.6
4.47	-1.0
5.47	-0.5
6.47	-0.2
8.47	-0.1